Reaction energies, calculated (gas phase, 298.15 K, ±0.02 eV)

reaction                                                                               type                                                   ΔH (eV)
COC(=O)c1cnoc1 + ClCl (chlorine) → O=C(OCCl)c1cnoc1 + Cl (hydrogen chloride)           chlorination of a saturated carbon                     -1.192
COC(=O)c1cnoc1 + C (methane) → COC=O (methyl formate) + Cc1cnoc1                       exchange of groups with methane                        0.383
COC(=O)c1cnoc1 + ClCl (chlorine) → COC(=O)c1conc1Cl + Cl (hydrogen chloride)           chlorination of the aromatic ring                      -1.040
COC(=O)c1cnoc1 + O[N+](=O)[O-] (nitric acid) → COC(=O)c1cnoc1[N+](=O)[O-] + O (water)  nitration of the aromatic ring with nitric acid        -0.654
CCC(C)CCC=O + O (water) → CCC(C)CCC(O)O                                                hydration of the carbonyl group                        -0.299
CCC(C)CCC=O + ClCl (chlorine) → CC(CCCl)CCC=O + Cl (hydrogen chloride)                 chlorination of a saturated carbon                     -1.266
CCC(C)CCC=O + OO (hydrogen peroxide) → CCC(C)CCC(=O)O + O (water)                      oxidation of the C(=O)-H group with hydrogen peroxide  -3.844
CCC(C)CCC=O + CO (methanol) → CCC(C)CCC(O)OC                                           addition of methanol to the carbonyl group             -0.504
CCCC(=O)C(C)C + C (methane) → CCC (propane) + CCCC(C)=O                                exchange of groups with methane                        0.160
CCCC(=O)C(C)C + C (methane) → CC (ethane) + CCC(=O)C(C)C                               exchange of groups with methane                        0.119
CCCC(=O)C(C)C + CO (methanol) → CCCC(O)(OC)C(C)C                                       addition of methanol to the carbonyl group             -0.309
CCCC(=O)C(C)C + ClCl (chlorine) → CC(Cl)CC(=O)C(C)C + Cl (hydrogen chloride)           chlorination of a saturated carbon                     -1.364
NC(=O)c1cc[nH]c1 + ClCl (chlorine) → NC(=O)c1cc[nH]c1Cl + Cl (hydrogen chloride)       chlorination of the aromatic ring                      -1.147
NC(=O)c1cc[nH]c1 + O (water) → N (ammonia) + O=C(O)c1cc[nH]c1                          hydrolysis of the C(=O)-N bond                         -0.008
CC(C)CCN=O + ClCl (chlorine) → CC(CCl)CCN=O + Cl (hydrogen chloride)                   chlorination of a saturated carbon                     -1.264
CC(C)CCN=O + ClCl (chlorine) → CC(C)C(Cl)CN=O + Cl (hydrogen chloride)                 chlorination of a saturated carbon                     -1.286
CC(C)CCN=O + C (methane) → CCC (propane) + CCCN=O                                      exchange of groups with methane                        0.181
CC(C)CCN=O + C (methane) → CC(C)C (isobutane) + CCN=O                                  exchange of groups with methane                        0.075
CCCCCC (hexane) + ClCl (chlorine) → CCCC(Cl)CC + Cl (hydrogen chloride)                chlorination of a saturated carbon                     -1.401
CCCCCC (hexane) + C (methane) → CC (ethane) + CCCCC (pentane)                          exchange of groups with methane                        0.116
CCCCCC (hexane) + ClCl (chlorine) → CCCCCCCl + Cl (hydrogen chloride)                  chlorination of a saturated carbon                     -1.255
C[Si](C)(C)CCC#N + ClCl (chlorine) → C[Si](C)(C)CC(Cl)C#N + Cl (hydrogen chloride)     chlorination of a saturated carbon                     -1.092
C[Si](C)(C)CCC#N + C (methane) → C#N (hydrogen cyanide) + CCC[Si](C)(C)C               exchange of groups with methane                        0.450
C[Si](C)(C)CCC#N + ClCl (chlorine) → C[Si](C)(CCl)CCC#N + Cl (hydrogen chloride)       chlorination of a saturated carbon                     -1.144
C[Si](C)(C)CCC#N + C (methane) → CCC#N + C[Si](C)(C)C                                  exchange of groups with methane                        0.006
C=C(C)CN(C)C=O + Cl (hydrogen chloride) → CN(C=O)CC(C)(C)Cl                            addition of hydrogen chloride to the C=C bond          -0.757
C=C(C)CN(C)C=O + O (water) → CN(C=O)CC(C)(C)O                                          addition of water to the C=C bond                      -0.615
C=C(C)CN(C)C=O + C=CC=C (1,3-butadiene) → CN(C=O)CC1(C)CC=CCC1                         Diels-Alder reaction with 1,3-butadiene                -1.616
C=C(C)CN(C)C=O + O (water) → C=C(C)CNC + O=CO (formic acid)                            hydrolysis of the C(=O)-N bond                         0.426